## Calculated conformers of CS/C(C[S@@](C)=O)=N/O (gas phase, atoms numbered as in the SMILES, hydrogens last, ±0.1 kcal/mol)

conformer: shape | ΔE (kcal/mol)
- 1: C1-S2-C3-C4 -179°; S2-C3-C4-S5 76°; C3-C4-S5-C6 67°; C3-N8-O9-H18 -176° | 0.00
- 2: C1-S2-C3-C4 179°; S2-C3-C4-S5 -107°; C3-C4-S5-C6 71°; C3-N8-O9-H18 179° | 0.10
- 3: C1-S2-C3-C4 -177°; S2-C3-C4-S5 -81°; C3-C4-S5-C6 -50°; C3-N8-O9-H18 176° | 0.37
- 4: C1-S2-C3-C4 178°; S2-C3-C4-S5 107°; C3-C4-S5-C6 -52°; C3-N8-O9-H18 47°; hydrogen bond O9-H···O7 1.76 Å | 0.50